Bond dissociation enthalpy by substituent (calculated, gas phase, 298.15 K, ±0.7 kcal/mol)

| substituent | molecule | product | bond dissociation enthalpy (kcal/mol) |
| --- | --- | --- | --- |
| H | O=CCC(=O)CCO | O=C[CH]C(=O)CCO + [H] | 90.0 |
| difluoromethyl | O=C(CCO)CC(=O)C(F)F | O=C([CH]C(=O)C(F)F)CCO + [H] | 91.6 |
| hydroxy | O=C(O)CC(=O)CCO | O=C(O)[CH]C(=O)CCO + [H] | 92.0 |
| methoxy | COC(=O)CC(=O)CCO | COC(=O)[CH]C(=O)CCO + [H] | 92.6 |
| 4-(trifluoromethyl)phenyl | O=C(CCO)CC(=O)c1ccc(C(F)(F)F)cc1 | O=C([CH]C(=O)c1ccc(C(F)(F)F)cc1)CCO + [H] | 92.7 |
| carbamoyl | NC(=O)C(=O)CC(=O)CCO | NC(=O)C(=O)[CH]C(=O)CCO + [H] | 93.8 |
| methoxycarbonyl | COC(=O)C(=O)CC(=O)CCO | COC(=O)C(=O)[CH]C(=O)CCO + [H] | 93.9 |
| nitro | O=C(CCO)CC(=O)[N+](=O)[O-] | O=C([CH]C(=O)[N+](=O)[O-])CCO + [H] | 96.6 |